Computed heats of reaction (gas phase, 298.15 K, machine-learned potential, ±2 kJ/mol):

reaction: type, heat of reaction (kJ/mol)
- O=C(O)C1=CC(CO)C1 + C -> CC1C=C(C(=O)O)C1 + CO: exchange of groups with methane, 22
- O=C(O)C1=CC(CO)C1 + ClCl -> O=C(O)C1=CC(C(O)Cl)C1 + Cl: chlorination of a saturated carbon, -145
- CSc1ccnc(S)c1 + O[N+](=O)[O-] -> CSc1ccnc(S)c1[N+](=O)[O-] + O: nitration of the aromatic ring with nitric acid, -83
- CSc1ccnc(S)c1 + ClCl -> CSc1cc(S)ncc1Cl + Cl: chlorination of the aromatic ring, -105
- BrCN=CCC1CC1 + N -> NCN=CCC1CC1 + Br: exchange of bromine for amino, 6
- BrCN=CCC1CC1 + ClCl -> ClC1CC1CC=NCBr + Cl: chlorination of a saturated carbon, -118
- CC(S)Br + ClCl -> CC(S)(Cl)Br + Cl: chlorination of a saturated carbon, -104
- CC(S)Br + C -> CC + SCBr: exchange of groups with methane, 24
- CNC(=O)C(N)C#N + O -> CNC(=O)C(N)C(N)=O: addition of water to the C≡N bond, -116
- CNC(=O)C(N)C#N + O -> CN + N#CC(N)C(=O)O: hydrolysis of the C(=O)-N bond, 42
- COC(=O)NCS + O -> CO + O=C(O)NCS: hydrolysis of the C(=O)-O bond, 19
- COC(=O)NCS + ClCl -> O=C(NCS)OCCl + Cl: chlorination of a saturated carbon, -120
- C=COCC=CSC + C=CC=C -> C=COCC1CC=CCC1SC: Diels-Alder reaction with 1,3-butadiene, -166
- C[Si](C)(C)CC=[N+]=[N-] + ClCl -> C[Si](C)(C)C(Cl)C=[N+]=[N-] + Cl: chlorination of a saturated carbon, -128
- C[Si](C)(C)CC=[N+]=[N-] + O -> C[Si](C)(C)CCO + N#N: exchange of diazo nitrogen for water, -238